## Dissociation curves (computed, isolated molecules, molecules kept rigid in the shapes that they have in contact, zero with the same shapes far apart, ±0.004 eV)

### O=C1NC[C@@H]1[SiH3] and CF (fluoromethane), H···F

{"distance_angstrom": 1.61, "energy_ev": -0.089}
{"distance_angstrom": 1.81, "energy_ev": -0.235}
{"distance_angstrom": 2.01, "energy_ev": -0.266}
{"distance_angstrom": 2.21, "energy_ev": -0.250}
{"distance_angstrom": 2.41, "energy_ev": -0.218}
{"distance_angstrom": 2.71, "energy_ev": -0.168}
{"distance_angstrom": 3.01, "energy_ev": -0.128}
{"distance_angstrom": 3.51, "energy_ev": -0.081}
{"distance_angstrom": 4.01, "energy_ev": -0.054}
{"distance_angstrom": 5.01, "energy_ev": -0.027}
{"distance_angstrom": 6.01, "energy_ev": -0.015}
{"distance_angstrom": 8.01, "energy_ev": -0.006}

### CN(C)CCCl and N#Cc1ccccc1 (benzonitrile), Cl···C

{"distance_angstrom": 3.23, "energy_ev": -0.225}
{"distance_angstrom": 3.43, "energy_ev": -0.299}
{"distance_angstrom": 3.63, "energy_ev": -0.316}
{"distance_angstrom": 3.83, "energy_ev": -0.304}
{"distance_angstrom": 4.03, "energy_ev": -0.278}
{"distance_angstrom": 4.33, "energy_ev": -0.230}
{"distance_angstrom": 4.63, "energy_ev": -0.184}
{"distance_angstrom": 5.13, "energy_ev": -0.123}
{"distance_angstrom": 5.63, "energy_ev": -0.083}
{"distance_angstrom": 6.63, "energy_ev": -0.039}
{"distance_angstrom": 7.63, "energy_ev": -0.022}
{"distance_angstrom": 9.63, "energy_ev": -0.009}

### C=CC(=C)[SiH3] and CN (methylamine), Si···C

{"distance_angstrom": 3.83, "energy_ev": -0.078}
{"distance_angstrom": 4.03, "energy_ev": -0.114}
{"distance_angstrom": 4.23, "energy_ev": -0.123}
{"distance_angstrom": 4.43, "energy_ev": -0.117}
{"distance_angstrom": 4.63, "energy_ev": -0.105}
{"distance_angstrom": 4.93, "energy_ev": -0.083}
{"distance_angstrom": 5.23, "energy_ev": -0.063}
{"distance_angstrom": 5.73, "energy_ev": -0.039}
{"distance_angstrom": 6.23, "energy_ev": -0.024}
{"distance_angstrom": 7.23, "energy_ev": -0.010}
{"distance_angstrom": 8.23, "energy_ev": -0.005}
{"distance_angstrom": 10.23, "energy_ev": -0.002}

### C=NCS and CS (methanethiol), S···S

{"distance_angstrom": 3.48, "energy_ev": -0.134}
{"distance_angstrom": 3.68, "energy_ev": -0.211}
{"distance_angstrom": 3.88, "energy_ev": -0.230}
{"distance_angstrom": 4.08, "energy_ev": -0.218}
{"distance_angstrom": 4.28, "energy_ev": -0.194}
{"distance_angstrom": 4.58, "energy_ev": -0.152}
{"distance_angstrom": 4.88, "energy_ev": -0.114}
{"distance_angstrom": 5.38, "energy_ev": -0.069}
{"distance_angstrom": 5.88, "energy_ev": -0.042}
{"distance_angstrom": 6.88, "energy_ev": -0.017}
{"distance_angstrom": 7.88, "energy_ev": -0.008}
{"distance_angstrom": 9.88, "energy_ev": -0.002}